Bond dissociation enthalpies of C#CCCCCCC(=O)OC (computed, isolated molecules, 298.15 K, machine-learned potential, ±0.5 kcal/mol):

bond  radicals formed             bond dissociation enthalpy (kcal/mol)
C-C   [C]#C + [CH2]CCCCC(=O)OC    125.5
C-C   C#C[CH2] + [CH2]CCCC(=O)OC  78.8
C-C   C#CC[CH2] + [CH2]CCC(=O)OC  90.7
C-C   C#CCC[CH2] + [CH2]CC(=O)OC  89.7
C-C   C#CCCC[CH2] + [CH2]C(=O)OC  86.2
C-C   C#CCCCC[CH2] + CO[C]=O      94.2
C-O   C#CCCCCC[C]=O + C[O]        100.5
C-O   C#CCCCCCC([O])=O + [CH3]    87.6
C-H   [C]#CCCCCCC(=O)OC + [H]     133.1
C-H   C#C[CH]CCCCC(=O)OC + [H]    89.3
C-H   C#CC[CH]CCCC(=O)OC + [H]    100.3
C-H   C#CCC[CH]CCC(=O)OC + [H]    99.9
C-H   C#CCCC[CH]CC(=O)OC + [H]    100.1
C-H   C#CCCCC[CH]C(=O)OC + [H]    94.2
C-H   C#CCCCCCC(=O)O[CH2] + [H]   99.3